Effects of one substituent, calculated (gas phase, 298.15 K, from a machine-learned potential, ±2 kJ/mol)

**Bond dissociation enthalpy**

substituent: molecule; product; bond dissociation enthalpy (kJ/mol)
- dimethylamino: CN(C)COc1cccc(N)c1; CN(C)COc1[c]c(N)ccc1 + [H]; 473.6
- cyano: N#CCOc1cccc(N)c1; N#CCOc1[c]c(N)ccc1 + [H]; 473.6
- nitro: Nc1cccc(OC[N+](=O)[O-])c1; Nc1[c]c(OC[N+](=O)[O-])ccc1 + [H]; 474.9
- vinyl: C=CCOc1cccc(N)c1; C=CCOc1[c]c(N)ccc1 + [H]; 475.0
- carboxy: Nc1cccc(OCC(=O)O)c1; Nc1[c]c(OCC(=O)O)ccc1 + [H]; 475.2

**Deprotonation enthalpy**

substituent: molecule; product; deprotonation enthalpy (kJ/mol)
- nitro: O=[N+]([O-])CC#CCCO; O=[N+]([O-])[CH-]C#CCCO; 1403.2
- carboxy: O=C(O)CC#CCCO; O=C(O)[CH-]C#CCCO; 1451.2
- cyano: N#CCC#CCCO; N#C[CH-]C#CCCO; 1453.0
- methylsulfonyl: CS(=O)(=O)CC#CCCO; CS(=O)(=O)[CH-]C#CCCO; 1455.7
- carbamoyl: NC(=O)CC#CCCO; NC(=O)[CH-]C#CCCO; 1478.5

- nitro: CSCNC(=O)NC[N+](=O)[O-]; CSC[N-]C(=O)NC[N+](=O)[O-]; 1431.8
- acetamido: CSCNC(=O)NCNC(C)=O; CSC[N-]C(=O)NCNC(C)=O; 1451.6
- hydroxy: CSCNC(=O)NCO; CSC[N-]C(=O)NCO; 1454.4
- ethynyl: C#CCNC(=O)NCSC; C#CCNC(=O)[N-]CSC; 1465.6
- ethyl: CCCNC(=O)NCSC; CCCNC(=O)[N-]CSC; 1477.7